# Reaction enthalpies from bond strengths, computed (gas phase, 298.15 K, bond dissociation enthalpies in kcal/mol, machine-learned potential, ±0.5 kcal/mol)

C#Cc1cccc(F)c1 + N → C#Cc1cc(N)cc(F)c1 + [H][H]; broken C-H in C#Cc1cccc(F)c1 113.3, N-H in N 107.2; formed C-N in C#Cc1cc(N)cc(F)c1 105.1, H-H in [H][H] 104.1; ΔH 220.5 - 209.2 = 11.3 kcal/mol